# Calculated conformers (gas phase, atoms numbered as in the SMILES, hydrogens last, machine-learned potential, ±0.1 kcal/mol)

## O=C(O)CC(F)F

conformer: shape | energy above the lowest (kcal/mol)
1: O1-C2-O3-H8 0°; O1-C2-C4-C5 -23°; C2-C4-C5-F6 -71° | 0.00
2: O1-C2-O3-H8 1°; O1-C2-C4-C5 -136°; C2-C4-C5-F6 179° | 0.65
3: O1-C2-O3-H8 2°; O1-C2-C4-C5 -106°; C2-C4-C5-F6 51° | 2.62
4: O1-C2-O3-H8 0°; O1-C2-C4-C5 0°; C2-C4-C5-F6 60° | 3.00
5: O1-C2-O3-H8 -177°; O1-C2-C4-C5 128°; C2-C4-C5-F6 66° | 4.61

## O=C(Nc1cncnn1)N[C@H]1C[C@H]2CCNC[C@@H]2C1

1: O1-C2-N3-C4 -178°; C2-N3-C4-C5 177°; O1-C2-N10-C11 1°; C2-N10-C11-C12 166°; C12 on C13 equatorial; C19 on C18 equatorial; hydrogen bond N10-H···N9 1.95 Å | 0.00
2: O1-C2-N3-C4 175°; C2-N3-C4-C5 -176°; O1-C2-N10-C11 -4°; C2-N10-C11-C12 167°; C12 on C13 equatorial; C19 on C18 equatorial; hydrogen bond N10-H···N9 1.95 Å | 0.01
3: O1-C2-N3-C4 -179°; C2-N3-C4-C5 180°; O1-C2-N10-C11 0°; C2-N10-C11-C12 -65°; C12 on C13 equatorial; C19 on C18 equatorial; hydrogen bond N10-H···N9 1.94 Å | 0.26
4: O1-C2-N3-C4 1°; C2-N3-C4-C5 -8°; O1-C2-N10-C11 7°; C2-N10-C11-C12 166°; C12 on C13 equatorial; C19 on C18 equatorial | 1.65
5: O1-C2-N3-C4 1°; C2-N3-C4-C5 -9°; O1-C2-N10-C11 10°; C2-N10-C11-C12 74°; C12 on C13 equatorial; C19 on C18 equatorial | 2.77

## O=C(Nc1cncnn1)N[C@@H]1C[C@@H]2CCNC[C@@H]2C1

1: O1-C2-N3-C4 0°; C2-N3-C4-C5 -10°; O1-C2-N10-C11 8°; C2-N10-C11-C12 -171°; C12 on C13 axial; C19 on C18 equatorial | 0.00
2: O1-C2-N3-C4 -3°; C2-N3-C4-C5 -2°; O1-C2-N10-C11 9°; C2-N10-C11-C12 -164°; C12 on C13 equatorial; C19 on C18 axial | 0.11
3: O1-C2-N3-C4 -178°; C2-N3-C4-C5 177°; O1-C2-N10-C11 -1°; C2-N10-C11-C12 -79°; hydrogen bond N10-H···N9 1.94 Å | 0.51
4: O1-C2-N3-C4 -179°; C2-N3-C4-C5 180°; O1-C2-N10-C11 1°; C2-N10-C11-C12 -165°; hydrogen bond N10-H···N9 1.95 Å | 0.62
5: O1-C2-N3-C4 177°; C2-N3-C4-C5 -177°; O1-C2-N10-C11 -3°; C2-N10-C11-C12 -89°; hydrogen bond N10-H···N9 1.94 Å | 0.70